## Calculated bond dissociation enthalpies of NC1CS1 (gas phase, 298.15 K, some bonds left out, machine-learned potential, ±1.6 kJ/mol)

{"bond": "C-N", "radicals_formed": "amino radical, [NH2] + [CH]1CS1", "bond_dissociation_enthalpy_kj_per_mol": 381}
{"bond": "C-H", "radicals_formed": "NC1[CH]S1 + hydrogen atom, [H]", "bond_dissociation_enthalpy_kj_per_mol": 412}
{"bond": "C-H", "radicals_formed": "N[C]1CS1 + hydrogen atom, [H]", "bond_dissociation_enthalpy_kj_per_mol": 415}